**Conformers, computed (isolated molecules, atoms numbered as in the SMILES, hydrogens last, ±0.004 eV)**

**C[C@H](Cc1ccco1)OC(=O)CP(C)C**

| conformer | shape | relative energy (eV) |
| --- | --- | --- |
| 1 | C1-C2-C3-C4 66°; C2-C3-C4-C5 91°; C1-C2-O9-C10 -155°; C2-O9-C10-O11 -2°; O9-C10-C12-P13 -96° | 0.000 |
| 2 | C1-C2-C3-C4 63°; C2-C3-C4-C5 -115°; C1-C2-O9-C10 -82°; C2-O9-C10-O11 1°; O9-C10-C12-P13 -97° | 0.007 |
| 3 | C1-C2-C3-C4 -55°; C2-C3-C4-C5 -84°; C1-C2-O9-C10 -78°; C2-O9-C10-O11 -1°; O9-C10-C12-P13 -85° | 0.021 |
| 4 | C1-C2-C3-C4 -54°; C2-C3-C4-C5 -90°; C1-C2-O9-C10 -86°; C2-O9-C10-O11 0°; O9-C10-C12-P13 95° | 0.029 |
| 5 | C1-C2-C3-C4 66°; C2-C3-C4-C5 -113°; C1-C2-O9-C10 -80°; C2-O9-C10-O11 -3°; O9-C10-C12-P13 -92° | 0.048 |

**CCCC(=O)N(C)CCO**

| conformer | shape | relative energy (eV) |
| --- | --- | --- |
| 1 | C1-C2-C3-C4 -70°; C2-C3-C4-O5 -16°; C3-C4-N6-C7 6°; C4-N6-C8-C9 -87°; N6-C8-C9-O10 67°; hydrogen bond O10-H···O5 1.90 Å | 0.000 |
| 2 | C1-C2-C3-C4 179°; C2-C3-C4-O5 4°; C3-C4-N6-C7 -7°; C4-N6-C8-C9 87°; N6-C8-C9-O10 -61°; hydrogen bond O10-H···O5 1.94 Å | 0.008 |
| 3 | C1-C2-C3-C4 -73°; C2-C3-C4-O5 -6°; C3-C4-N6-C7 -5°; C4-N6-C8-C9 86°; N6-C8-C9-O10 -60°; hydrogen bond O10-H···O5 1.95 Å | 0.014 |
| 4 | C1-C2-C3-C4 175°; C2-C3-C4-O5 -87°; C3-C4-N6-C7 -6°; C4-N6-C8-C9 87°; N6-C8-C9-O10 -64°; hydrogen bond O10-H···O5 1.91 Å | 0.019 |
| 5 | C1-C2-C3-C4 -57°; C2-C3-C4-O5 106°; C3-C4-N6-C7 -10°; C4-N6-C8-C9 84°; N6-C8-C9-O10 -74°; hydrogen bond O10-H···O5 1.87 Å | 0.033 |

**Cc1cc(C(F)F)c(/C=N/c2ccccc2)nn1**

| conformer | shape | relative energy (eV) |
| --- | --- | --- |
| 1 | C3-C4-C5-F6 -103°; C4-C8-C9-N10 5°; C9-N10-C11-C12 -40° | 0.000 |
| 2 | C3-C4-C5-F6 -105°; C4-C8-C9-N10 7°; C9-N10-C11-C12 41° | 0.006 |
| 3 | C3-C4-C5-F6 -113°; C4-C8-C9-N10 -11°; C9-N10-C11-C12 141° | 0.234 |
| 4 | C3-C4-C5-F6 120°; C4-C8-C9-N10 -174°; C9-N10-C11-C12 -141° | 0.311 |

**Cc1cc(C(F)F)c(/C=N\c2ccccc2)nn1**

| conformer | shape | relative energy (eV) |
| --- | --- | --- |
| 1 | C3-C4-C5-F6 19°; C4-C8-C9-N10 -52°; C9-N10-C11-C12 131° | 0.000 |
| 2 | C3-C4-C5-F6 71°; C4-C8-C9-N10 -59°; C9-N10-C11-C12 -51° | 0.043 |
| 3 | C3-C4-C5-F6 64°; C4-C8-C9-N10 -58°; C9-N10-C11-C12 132° | 0.047 |

**C#CCC(O)(O)CCO**

| conformer | shape | relative energy (eV) |
| --- | --- | --- |
| 1 | C2-C3-C4-O5 -65°; C3-C4-O5-H13 -164°; C3-C4-O6-H14 -59°; C3-C4-C7-C8 -173°; C4-C7-C8-O9 -63°; hydrogen bond O5-H···O9 1.92 Å | 0.000 |
| 2 | C2-C3-C4-O5 -177°; C3-C4-O5-H13 -161°; C3-C4-O6-H14 -68°; C3-C4-C7-C8 -176°; C4-C7-C8-O9 -63°; hydrogen bond O5-H···O9 1.90 Å | 0.012 |
| 3 | C2-C3-C4-O5 -174°; C3-C4-O5-H13 -76°; C3-C4-O6-H14 -159°; C3-C4-C7-C8 -175°; C4-C7-C8-O9 -64°; hydrogen bond O6-H···O9 1.89 Å | 0.029 |
| 4 | C2-C3-C4-O5 66°; C3-C4-O5-H13 -161°; C3-C4-O6-H14 -77°; C3-C4-C7-C8 -180°; C4-C7-C8-O9 -63°; hydrogen bond O5-H···O9 1.91 Å | 0.037 |
| 5 | C2-C3-C4-O5 61°; C3-C4-O5-H13 -52°; C3-C4-O6-H14 50°; C3-C4-C7-C8 -176°; C4-C7-C8-O9 75°; hydrogen bond O9-H···O5 2.03 Å | 0.049 |

**CCCC#CCF**

| conformer | shape | relative energy (eV) |
| --- | --- | --- |
| 1 | C1-C2-C3-C4 63° | 0.000 |
| 2 | C1-C2-C3-C4 180° | 0.004 |